Conformers (calculated, isolated molecules, atoms numbered as in the SMILES, hydrogens last, ±0.1 kcal/mol)

**C=C/C=C(/Cl)C(=O)S**

conformer  shape                                                   relative energy (kcal/mol)
1          C1-C2-C3-C4 179°; C3-C4-C6-O7 1°; C4-C6-S8-H13 -180°    0.00
2          C1-C2-C3-C4 -179°; C3-C4-C6-O7 -29°; C4-C6-S8-H13 1°    1.92
3          C1-C2-C3-C4 -40°; C3-C4-C6-O7 107°; C4-C6-S8-H13 -178°  6.47
4          C1-C2-C3-C4 -49°; C3-C4-C6-O7 -34°; C4-C6-S8-H13 -175°  6.74
5          C1-C2-C3-C4 -38°; C3-C4-C6-O7 104°; C4-C6-S8-H13 3°     7.16

**C=C/C=C(\Cl)C(=O)S**

conformer  shape                                                   relative energy (kcal/mol)
1          C1-C2-C3-C4 -180°; C3-C4-C6-O7 0°; C4-C6-S8-H13 180°    0.00
2          C1-C2-C3-C4 -180°; C3-C4-C6-O7 180°; C4-C6-S8-H13 180°  1.42
3          C1-C2-C3-C4 180°; C3-C4-C6-O7 0°; C4-C6-S8-H13 0°       1.85
4          C1-C2-C3-C4 -15°; C3-C4-C6-O7 -2°; C4-C6-S8-H13 -180°   3.93
5          C1-C2-C3-C4 -178°; C3-C4-C6-O7 -149°; C4-C6-S8-H13 15°  4.05

**CS(=O)(=O)c1ncsn1**

conformer  shape             relative energy (kcal/mol)
1          C1-S2-C5-N6 180°  0.00
2          C1-S2-C5-N6 1°    0.82